Relaxed molecules, computed positions (Å). Atoms in the order of the SMILES, hydrogens last

CC/C(=C\[C@H]1CO1)C1CC1

24
CC/C(=C\[C@H]1CO1)C1CC1
C 1.446 -0.784 -1.808
C 1.045 0.586 -1.263
C 0.337 0.501 0.066
C -0.992 0.593 0.208
C -1.970 0.749 -0.880
C -3.349 0.278 -0.709
O -3.049 1.667 -0.616
C 1.236 0.273 1.228
C 1.541 -1.137 1.685
C 0.750 -0.208 2.561
H 1.978 -0.684 -2.754
H 2.095 -1.308 -1.109
H 0.565 -1.402 -1.978
H 0.428 1.106 -1.995
H 1.943 1.193 -1.130
H -1.427 0.556 1.199
H -1.595 0.811 -1.893
H -3.926 -0.012 -1.578
H -3.626 -0.193 0.227
H 2.087 0.945 1.259
H 0.997 -1.931 1.195
H 2.556 -1.376 1.966
H -0.301 -0.416 2.680
H 1.232 0.194 3.439

CP(C)/C=C\CCl

17
CP(C)/C=C\CCl
C 2.242 0.018 0.482
P 0.705 -0.553 -0.348
C 0.931 0.292 -1.965
C -0.450 0.636 0.403
C -1.642 0.332 0.931
C -2.217 -1.039 1.010
Cl -3.733 -1.122 0.049
H 2.365 1.100 0.412
H 3.100 -0.466 0.015
H 2.220 -0.271 1.532
H 0.039 0.158 -2.573
H 1.773 -0.160 -2.488
H 1.121 1.360 -1.841
H -0.145 1.680 0.414
H -2.266 1.122 1.333
H -1.543 -1.788 0.609
H -2.497 -1.297 2.027

O=C[C@H]1CC[C@@H]1CCl

17
O=C[C@H]1CC[C@@H]1CCl
O 1.790 -2.287 0.579
C 0.856 -1.941 -0.105
C -0.085 -0.838 0.272
C 0.103 -0.143 1.630
C -0.133 1.215 0.936
C 0.168 0.536 -0.420
C -0.699 0.917 -1.585
Cl -0.402 -0.162 -2.983
H 0.671 -2.414 -1.085
H -1.114 -1.155 0.089
H -0.572 -0.424 2.433
H 1.131 -0.261 1.966
H 0.496 2.054 1.224
H -1.180 1.517 0.993
H 1.221 0.635 -0.683
H -1.754 0.821 -1.339
H -0.499 1.931 -1.922